Distorted molecules: calculated positions (Å) and forces (eV/Å, ±0.009); atoms in the order of the SMILES, hydrogens last

## NCSSCc1ccco1

Energy above the relaxed shape: 0.568 eV

{"atoms": ["N", "C", "S", "S", "C", "C", "C", "C", "C", "O", "H", "H", "H", "H", "H", "H", "H", "H", "H"],
 "positions": [[0.965, 1.982, 1.636], [0.999, 1.773, 0.175], [-0.537, 2.33, -0.715], [-2.007, 1.423, 0.339], [-2.121, -0.241, -0.418], [-0.847, -0.982, -0.397], [-0.011, -1.4, -1.381], [1.111, -2.006, -0.728], [0.869, -1.902, 0.601], [-0.321, -1.282, 0.825], [0.782, 2.813, 1.901], [0.273, 1.264, 1.982], [1.765, 2.42, -0.25], [1.2, 0.748, -0.123], [-2.471, -0.143, -1.443], [-2.888, -0.745, 0.173], [-0.173, -1.281, -2.438], [1.975, -2.455, -1.184], [1.412, -2.206, 1.477]],
 "forces": [[0.888, -9.925, -3.331], [-0.08, 1.271, 1.054], [0.068, -0.083, -0.052], [-0.006, -0.015, 0.006], [-0.031, 0.018, -0.007], [0.009, -0.005, -0.008], [-0.004, 0.004, -0.039], [-0.013, 0.006, 0.038], [0.011, -0.013, -0.024], [0.008, 0.006, 0.02], [-1.882, 7.253, 2.065], [1.003, 1.55, -0.058], [0.01, -0.037, -0.133], [-0.001, -0.026, 0.451], [0.014, -0.004, 0.001], [-0.001, -0.001, -0.002], [0.002, -0.002, 0.022], [0.009, 0.0, -0.004], [-0.005, 0.003, -0.002]]}

## C=C/C=C/C=C/c1ccccc1

Energy above the relaxed shape: 0.567 eV

{"atoms": ["C", "C", "C", "C", "C", "C", "C", "C", "C", "C", "C", "C", "H", "H", "H", "H", "H", "H", "H", "H", "H", "H", "H", "H"],
 "positions": [[4.922, 2.786, 0.392], [4.062, 1.73, 0.739], [2.721, 1.543, 0.257], [1.895, 0.485, 0.545], [0.595, 0.302, 0.059], [-0.176, -0.775, 0.362], [-1.554, -1.017, -0.072], [-2.245, -0.18, -0.956], [-3.534, -0.465, -1.283], [-4.201, -1.583, -0.836], [-3.505, -2.455, 0.071], [-2.221, -2.148, 0.406], [4.511, 3.533, -0.236], [5.874, 2.837, 0.783], [4.469, 0.917, 1.419], [2.341, 2.292, -0.409], [2.358, -0.228, 1.226], [0.186, 1.076, -0.597], [0.201, -1.514, 1.055], [-1.734, 0.746, -1.303], [-4.068, 0.171, -1.993], [-5.206, -1.814, -1.119], [-3.997, -3.304, 0.405], [-1.625, -2.832, 1.112]],
 "forces": [[-3.914, -2.873, 0.446], [2.379, 0.385, 0.463], [-0.719, -0.341, -0.159], [2.614, 0.84, 0.779], [-1.511, -0.327, -0.558], [-0.23, 0.37, 0.052], [0.222, 0.235, -0.263], [1.738, 0.982, 0.631], [-1.611, 0.578, -1.567], [1.289, -1.345, 1.691], [-0.947, 2.2, -2.091], [1.954, -1.295, 1.714], [0.045, 0.758, -0.533], [1.817, 0.207, 0.627], [-0.527, 1.072, -0.835], [-0.131, 0.427, -0.309], [-0.464, -0.299, -0.074], [0.215, -0.21, 0.166], [0.244, -0.081, 0.003], [-0.653, -0.875, 0.07], [0.246, -0.005, 0.288], [-0.354, 0.042, -0.187], [-0.641, -1.464, 0.742], [-1.061, 1.021, -1.1]]}

## NC[C@H]1C=C1OC(F)(F)F

Energy above the relaxed shape: 7.099 eV

{"atoms": ["N", "C", "C", "C", "C", "O", "C", "F", "F", "F", "H", "H", "H", "H", "H", "H"],
 "positions": [[0.469, -0.451, 3.006], [0.579, 0.249, 1.679], [0.491, -0.662, 0.697], [-0.829, -0.908, -0.235], [0.173, -0.141, -0.824], [0.572, 0.6, -1.981], [-0.263, 0.667, -3.025], [-0.669, -0.599, -3.443], [0.053, 1.323, -3.777], [-1.286, 1.211, -2.601], [0.255, 0.322, 3.651], [-0.651, -0.804, 2.8], [1.649, 0.807, 1.746], [-0.021, 1.234, 1.599], [1.343, -1.181, 0.734], [-1.616, -1.399, -0.173]],
 "forces": [[-5.084, -0.038, -1.402], [2.356, 7.798, 5.741], [-3.148, 0.251, -8.229], [11.954, 6.737, -1.259], [-3.191, -2.254, 1.689], [2.521, -2.353, 3.777], [-7.524, -17.01, 17.573], [0.949, 0.3, -0.219], [12.604, 15.773, -23.057], [-9.069, 1.956, 4.521], [0.344, -0.467, 0.129], [3.642, 0.586, 1.415], [-1.761, -1.614, -0.522], [-0.027, -1.849, -0.005], [2.445, -3.577, -0.328], [-7.011, -4.242, 0.175]]}

## C[S@](=O)NC(=S)NCC(=O)O

Energy above the relaxed shape: 3.016 eV

{"atoms": ["C", "S", "O", "N", "C", "S", "N", "C", "C", "O", "O", "H", "H", "H", "H", "H", "H", "H", "H"],
 "positions": [[-1.295, 2.031, -2.936], [-1.167, 1.277, -1.244], [-0.487, 2.238, -0.372], [-0.018, 0.029, -1.59], [0.262, -0.921, -0.715], [0.783, -2.427, -1.104], [0.357, -0.49, 0.423], [0.622, -1.408, 1.647], [0.458, -0.755, 2.988], [0.216, 0.421, 3.093], [0.9, -1.473, 3.911], [-0.275, 2.285, -3.092], [-1.819, 2.845, -2.825], [-1.66, 1.037, -3.613], [-0.026, -0.348, -2.556], [0.111, 0.553, 0.705], [0.142, -2.248, 1.717], [1.679, -1.832, 1.438], [0.662, -1.034, 4.687]],
 "forces": [[2.689, -8.121, -0.45], [-0.974, -0.142, 0.12], [0.25, 0.259, -0.056], [-1.161, 1.731, -5.033], [1.084, -2.828, -3.773], [-0.055, -1.472, -1.092], [-0.942, 3.491, 11.87], [4.296, 4.208, -2.42], [1.117, 3.596, -4.987], [-1.13, 0.458, 0.423], [0.97, -3.927, 1.742], [0.913, 0.147, -0.794], [-3.474, 3.895, 0.221], [0.7, 3.361, 1.507], [-0.021, 0.582, 0.858], [0.756, -2.63, -0.714], [-3.604, -4.662, -0.723], [-1.26, 1.056, 0.848], [-0.155, 0.999, 2.451]]}